**Computed tautomers (gas phase, 298.15 K, ±4 kJ/mol)**

| tautomer A | tautomer B | ΔH (A to B) (kJ/mol) | ΔG (A to B) (kJ/mol) |
| --- | --- | --- | --- |
| CP(C)N(CCO)C(=O)C1CNCC(CO)(C(N)=O)C1 | CP(C)N(CCO)C(O)=C1CNCC(CO)(C(N)=O)C1 | 83 | 82 |
| CP(C)N(CCO)C(=O)C1CNCC(CO)(C(N)=O)C1 | CP(C)N(CCO)C(=O)C1CNCC(CO)(C(=N)O)C1 | 65 | 60 |
| CP(C)N(CCO)C(=O)C1CNCC(CO)(C(N)=O)C1 | CP(C)N(CCO)C(O)=C1CNCC(CO)(C(=N)O)C1 | 130 | 131 |